Bond lengths and angles, calculated (gas phase, atoms numbered as in the SMILES, hydrogens last)

O=C(CC(F)(F)F)[C@H](O)c1ccncc1

| bond | length (Å) |
| --- | --- |
| O1=C2 | 1.209 |
| C2-C3 | 1.516 |
| C3-C4 | 1.509 |
| C4-F5 | 1.333 |
| C4-F6 | 1.342 |
| C4-F7 | 1.333 |
| C2-C8 | 1.531 |
| C8-O9 | 1.396 |
| C8-C10 | 1.514 |
| C10:C11 | 1.390 |
| C11:C12 | 1.390 |
| C12:N13 | 1.334 |
| N13:C14 | 1.336 |
| C14:C15 | 1.389 |
| C15:C10 | 1.390 |
| C3-H16 | 1.089 |
| C3-H17 | 1.087 |
| C8-H18 | 1.095 |
| O9-H19 | 0.967 |
| C11-H20 | 1.082 |
| C12-H21 | 1.082 |
| C14-H22 | 1.082 |
| C15-H23 | 1.080 |

| angle | value (degrees) |
| --- | --- |
| O1-C2-C3 | 120.7 |
| O1-C2-C8 | 119.2 |
| C3-C2-C8 | 120.1 |
| C2-C3-C4 | 112.9 |
| C3-C4-F5 | 111.8 |
| C3-C4-F6 | 112.0 |
| C3-C4-F7 | 110.6 |
| F5-C4-F6 | 107.2 |
| F5-C4-F7 | 107.8 |
| F6-C4-F7 | 107.2 |
| C2-C8-O9 | 109.2 |
| C2-C8-C10 | 109.8 |
| O9-C8-C10 | 111.5 |
| C8-C10-C11 | 121.5 |

O/C(=C\Oc1ccccc1)Cc1cccs1

| bond | length (Å) |
| --- | --- |
| O1-C2 | 1.361 |
| C2=C3 | 1.333 |
| C3-O4 | 1.383 |
| O4-C5 | 1.374 |
| C5:C6 | 1.389 |
| C6:C7 | 1.393 |
| C7:C8 | 1.388 |
| C8:C9 | 1.393 |
| C9:C10 | 1.387 |
| C2-C11 | 1.496 |
| C11-C12 | 1.496 |
| C12:C13 | 1.368 |
| C13:C14 | 1.422 |
| C14:C15 | 1.365 |
| C15:S16 | 1.711 |
| C10:C5 | 1.392 |
| S16:C12 | 1.719 |
| O1-H17 | 0.964 |
| C3-H18 | 1.078 |
| C6-H19 | 1.080 |
| C7-H20 | 1.081 |
| C8-H21 | 1.080 |
| C9-H22 | 1.081 |
| C10-H23 | 1.080 |
| C11-H24 | 1.092 |
| C11-H25 | 1.092 |
| C13-H26 | 1.080 |
| C14-H27 | 1.079 |
| C15-H28 | 1.076 |

| angle | value (degrees) |
| --- | --- |
| O1-C2-C3 | 122.0 |
| O1-C2-C11 | 112.3 |
| C3-C2-C11 | 125.7 |
| C2-C3-O4 | 117.8 |
| C3-O4-C5 | 117.0 |
| O4-C5-C6 | 123.1 |
| O4-C5-C10 | 116.1 |
| C6-C5-C10 | 120.8 |
| C5-C6-C7 | 119.0 |
| C6-C7-C8 | 120.8 |
| C7-C8-C9 | 119.4 |
| C8-C9-C10 | 120.5 |
| C9-C10-C5 | 119.5 |
| C2-C11-C12 | 114.2 |

CC(C)(C[N+](=O)[O-])c1ccnnc1

| bond | length (Å) |
| --- | --- |
| C1-C2 | 1.535 |
| C2-C3 | 1.526 |
| C2-C4 | 1.537 |
| C4-N5 | 1.491 |
| N5=O6 | 1.223 |
| N5-O7 | 1.221 |
| C2-C8 | 1.520 |
| C8:C9 | 1.378 |
| C9:C10 | 1.396 |
| C10:N11 | 1.327 |
| N11:N12 | 1.336 |
| N12:C13 | 1.326 |
| C13:C8 | 1.402 |
| C1-H14 | 1.089 |
| C1-H15 | 1.089 |
| C1-H16 | 1.090 |
| C3-H17 | 1.089 |
| C3-H18 | 1.089 |
| C3-H19 | 1.089 |
| C4-H20 | 1.086 |
| C4-H21 | 1.086 |
| C9-H22 | 1.079 |
| C10-H23 | 1.081 |
| C13-H24 | 1.083 |

| angle | value (degrees) |
| --- | --- |
| C1-C2-C3 | 108.6 |
| C1-C2-C4 | 106.3 |
| C1-C2-C8 | 109.3 |
| C3-C2-C4 | 109.9 |
| C3-C2-C8 | 112.2 |
| C4-C2-C8 | 110.4 |
| C2-C4-N5 | 111.1 |
| C4-N5-O6 | 117.4 |
| C4-N5-O7 | 117.2 |
| O6-N5-O7 | 125.4 |
| C2-C8-C9 | 124.2 |
| C2-C8-C13 | 120.8 |
| C9-C8-C13 | 115.0 |
| C8-C9-C10 | 117.8 |

CC(=O)Nc1c(C(=O)O)cc2c(c1C)CC[C@H]2/N=C\[C@@H]1CCOC1

| bond | length (Å) |
| --- | --- |
| C1-C2 | 1.509 |
| C2=O3 | 1.213 |
| C2-N4 | 1.381 |
| N4-C5 | 1.407 |
| C5:C6 | 1.412 |
| C6-C7 | 1.476 |
| C7=O8 | 1.214 |
| C7-O9 | 1.349 |
| C6:C10 | 1.399 |
| C10:C11 | 1.378 |
| C11:C12 | 1.394 |
| C12:C13 | 1.393 |
| C13-C14 | 1.499 |
| C12-C15 | 1.507 |
| C15-C16 | 1.537 |
| C16-C17 | 1.535 |
| C17-N18 | 1.466 |
| N18=C19 | 1.271 |
| C19-C20 | 1.502 |
| C20-C21 | 1.545 |
| C21-C22 | 1.521 |
| C22-O23 | 1.417 |
| O23-C24 | 1.417 |
| C13:C5 | 1.405 |
| C24-C20 | 1.550 |
| C17-C11 | 1.511 |
| C1-H25 | 1.090 |
| C1-H26 | 1.089 |
| C1-H27 | 1.085 |
| N4-H28 | 1.010 |
| O9-H29 | 0.965 |
| C10-H30 | 1.079 |
| C14-H31 | 1.089 |
| C14-H32 | 1.088 |
| C14-H33 | 1.089 |
| C15-H34 | 1.089 |
| C15-H35 | 1.092 |
| C16-H36 | 1.088 |
| C16-H37 | 1.091 |
| C17-H38 | 1.092 |
| C19-H39 | 1.092 |
| C20-H40 | 1.087 |
| C21-H41 | 1.088 |
| C21-H42 | 1.090 |
| C22-H43 | 1.087 |
| C22-H44 | 1.097 |
| C24-H45 | 1.094 |
| C24-H46 | 1.089 |

| angle | value (degrees) |
| --- | --- |
| C1-C2-O3 | 123.0 |
| C1-C2-N4 | 113.5 |
| O3-C2-N4 | 123.5 |
| C2-N4-C5 | 122.8 |
| N4-C5-C6 | 119.4 |
| N4-C5-C13 | 120.0 |
| C6-C5-C13 | 120.6 |
| C5-C6-C7 | 121.1 |
| C5-C6-C10 | 120.2 |
| C7-C6-C10 | 118.7 |
| C6-C7-O8 | 126.5 |
| C6-C7-O9 | 113.1 |
| O8-C7-O9 | 120.4 |
| C6-C10-C11 | 119.2 |

COc1ccc(CC(=O)C[C@H]2CO2)cc1

| bond | length (Å) |
| --- | --- |
| C1-O2 | 1.415 |
| O2-C3 | 1.358 |
| C3:C4 | 1.395 |
| C4:C5 | 1.385 |
| C5:C6 | 1.396 |
| C6-C7 | 1.509 |
| C7-C8 | 1.516 |
| C8=O9 | 1.212 |
| C8-C10 | 1.517 |
| C10-C11 | 1.506 |
| C11-C12 | 1.460 |
| C12-O13 | 1.435 |
| C6:C14 | 1.391 |
| C14:C15 | 1.393 |
| C15:C3 | 1.393 |
| O13-C11 | 1.425 |
| C1-H16 | 1.084 |
| C1-H17 | 1.091 |
| C1-H18 | 1.091 |
| C4-H19 | 1.080 |
| C5-H20 | 1.083 |
| C7-H21 | 1.088 |
| C7-H22 | 1.092 |
| C10-H23 | 1.089 |
| C10-H24 | 1.091 |
| C11-H25 | 1.084 |
| C12-H26 | 1.082 |
| C12-H27 | 1.083 |
| C14-H28 | 1.083 |
| C15-H29 | 1.079 |

| angle | value (degrees) |
| --- | --- |
| C1-O2-C3 | 117.0 |
| O2-C3-C4 | 115.8 |
| O2-C3-C15 | 124.5 |
| C4-C3-C15 | 119.7 |
| C3-C4-C5 | 120.0 |
| C4-C5-C6 | 121.1 |
| C5-C6-C7 | 121.8 |
| C5-C6-C14 | 118.2 |
| C7-C6-C14 | 120.0 |
| C6-C7-C8 | 109.5 |
| C7-C8-O9 | 121.9 |
| C7-C8-C10 | 117.3 |
| O9-C8-C10 | 120.7 |
| C8-C10-C11 | 109.9 |